Geometry and vibrations, calculated (gas phase, Å, at the energy minimum):

COCc1cccc(C(N)=O)c1, C9H11NO2:

23
C9H11NO2
C 0.398 -2.450 -1.775
H -0.419 -3.158 -1.947
H -0.525 1.295 3.075
C -0.911 -0.109 -0.515
H 2.729 1.197 0.111
N 2.596 1.961 0.745
H 0.916 0.903 -0.938
C 0.189 0.674 -0.169
H -1.246 0.218 -2.607
O 0.136 -1.218 -2.414
C -1.046 -0.613 -1.931
H 0.532 -2.324 -0.698
C 0.331 1.167 1.124
H 1.312 -2.846 -2.207
C -1.739 0.106 1.746
C -1.867 -0.397 0.452
C 1.493 2.010 1.548
O 1.448 2.713 2.539
H -2.717 -1.016 0.195
H -1.887 -1.314 -1.994
H 3.413 2.432 1.090
C -0.646 0.889 2.081
H -2.490 -0.121 2.489

Harmonic vibrations (cm^-1): 26, 52, 84, 129, 155, 186, 235, 265, 349, 369, 386, 412, 433, 477, 505, 562, 612, 637, 706, 735, 761, 828, 899, 935, 947, 959, 1008, 1016, 1025, 1090, 1114, 1140, 1148, 1183, 1185, 1220, 1240, 1298, 1333, 1346, 1385, 1400, 1465, 1479, 1498, 1502, 1517, 1524, 1627, 1640, 1656, 1758, 2999, 3003, 3061, 3092, 3143, 3173, 3182, 3197, 3216, 3603, 3736
Zero-point energy: 118.4 kcal/mol
Entropy at 298.15 K (vibrations below 60 cm^-1 counted as 60): 444.9 J/(mol K)
Rotational constants (GHz): 1.540, 0.600, 0.468

FC(F)(F)c1ccc2c(S)c[nH]c2c1, C9H6F3NS:

20
C9H6F3NS
H -1.165 1.978 -1.253
H 1.227 -2.101 0.389
C -0.651 1.097 -0.897
H -2.659 2.920 1.552
H -0.458 0.193 -2.825
S -1.390 3.329 1.678
F 1.813 -1.629 -3.096
C 0.834 -2.075 -2.296
F -0.181 -2.427 -3.098
C -0.635 1.748 1.626
H -0.099 1.360 3.738
C -0.254 0.103 -1.768
C 0.712 -1.217 0.043
C -0.370 0.946 0.466
C -0.110 1.077 2.700
N 0.459 -0.097 2.275
H 0.915 -0.765 2.866
F 1.284 -3.193 -1.716
C 0.417 -1.041 -1.296
C 0.309 -0.205 0.912

Harmonic vibrations (cm^-1): 15, 65, 123, 158, 181, 196, 227, 279, 293, 384, 386, 432, 444, 455, 488, 550, 581, 597, 615, 674, 692, 769, 771, 801, 832, 837, 888, 931, 960, 975, 1025, 1074, 1114, 1154, 1174, 1202, 1223, 1257, 1289, 1342, 1365, 1384, 1428, 1491, 1545, 1561, 1621, 1677, 2676, 3195, 3210, 3212, 3266, 3687
Zero-point energy: 84.0 kcal/mol
Entropy at 298.15 K (vibrations below 60 cm^-1 counted as 60): 451.2 J/(mol K)
Rotational constants (GHz): 1.626, 0.301, 0.266

N[C@@H](S)C(=O)OCC(F)(F)F, C4H6F3NO2S:

17
C4H6F3NO2S
F -2.007 0.730 -2.375
H 1.930 -1.787 -0.665
H 1.903 1.369 0.138
O -0.462 0.912 -0.044
N 2.490 0.013 1.611
H -2.122 0.010 0.813
H 2.202 -0.894 1.956
C 1.778 0.323 0.408
C 0.313 0.030 0.621
F -3.575 -0.276 -1.287
H -2.367 1.606 0.038
F -1.625 -1.188 -1.479
S 2.274 -0.577 -1.124
C -1.856 0.651 -0.023
O -0.099 -0.883 1.282
H 3.485 -0.007 1.441
C -2.261 -0.030 -1.311

Harmonic vibrations (cm^-1): 32, 44, 56, 82, 176, 214, 259, 275, 278, 304, 333, 379, 410, 506, 536, 570, 617, 678, 709, 767, 852, 860, 888, 949, 1010, 1071, 1139, 1194, 1209, 1226, 1251, 1300, 1326, 1348, 1424, 1446, 1487, 1648, 1814, 2693, 3107, 3112, 3177, 3513, 3608
Zero-point energy: 71.3 kcal/mol
Entropy at 298.15 K (vibrations below 60 cm^-1 counted as 60): 450.3 J/(mol K)
Rotational constants (GHz): 1.829, 0.530, 0.476

COc1ccc(CCC(C)=O)cc1, C11H14O2:

27
C11H14O2
H -4.031 2.305 -0.445
H -1.029 0.597 -3.189
H -2.385 1.343 0.802
H 0.956 -3.214 1.067
C -1.856 0.976 -1.256
O -3.093 1.065 -1.819
O 1.508 -0.709 2.607
H 1.293 0.410 -2.355
H 2.879 1.021 -0.534
H -0.083 1.140 1.621
C 2.549 -0.849 0.462
H 3.628 -0.959 0.616
C -0.281 1.026 0.564
H -4.289 0.561 -0.199
C -0.807 0.710 -2.138
C 2.187 0.611 0.203
H 2.297 -1.473 -0.398
H 2.665 -3.404 1.422
C -4.169 1.347 -0.947
H 1.492 -3.234 2.761
C 1.749 -2.917 1.755
C 0.487 0.607 -1.659
H -5.056 1.390 -1.571
C 1.889 -1.419 1.702
C -1.593 1.134 0.100
C 0.776 0.763 -0.299
H 2.318 1.173 1.127

Harmonic vibrations (cm^-1): 31, 32, 63, 88, 120, 142, 176, 223, 257, 278, 337, 370, 409, 424, 458, 475, 525, 553, 605, 647, 713, 736, 764, 821, 829, 838, 879, 946, 956, 976, 978, 1029, 1036, 1072, 1084, 1127, 1180, 1183, 1198, 1208, 1213, 1240, 1241, 1287, 1336, 1349, 1370, 1383, 1404, 1455, 1459, 1473, 1480, 1486, 1489, 1506, 1518, 1555, 1629, 1665, 1774, 3020, 3021, 3040, 3055, 3071, 3088, 3110, 3112, 3156, 3163, 3164, 3191, 3204, 3219
Zero-point energy: 142.5 kcal/mol
Entropy at 298.15 K (vibrations below 60 cm^-1 counted as 60): 476.3 J/(mol K)
Rotational constants (GHz): 1.606, 0.393, 0.362